Vibrations, calculated (gas phase, harmonic)

COc1cccc(F)c1CC(=O)[C@H]1CCC[C@H]2CCCCN[C@@H]21, C19H26FNO2

Vibrational wavenumbers, cm⁻¹: 19, 34, 37, 63, 75, 83, 96, 119, 137, 147, 177, 208, 222, 242, 254, 271, 277, 295, 317, 339, 346, 360, 372, 390, 397, 442, 466, 504, 519, 528, 533, 546, 552, 564, 604, 620, 648, 718, 744, 757, 790, 798, 818, 824, 854, 865, 873, 878, 897, 903, 922, 957, 976, 981, 988, 990, 998, 1024, 1067, 1090, 1093, 1102, 1114, 1119, 1127, 1132, 1146, 1160, 1176, 1179, 1182, 1197, 1204, 1212, 1219, 1228, 1243, 1251, 1273, 1274, 1286, 1303, 1305, 1311, 1322, 1326, 1332, 1343, 1357, 1369, 1373, 1377, 1385, 1391, 1395, 1407, 1408, 1418, 1460, 1476, 1484, 1486, 1492, 1494, 1499, 1504, 1504, 1509, 1513, 1513, 1526, 1539, 1641, 1665, 1757, 2932, 2959, 2997, 3009, 3019, 3020, 3024, 3028, 3030, 3039, 3047, 3052, 3064, 3066, 3067, 3071, 3076, 3082, 3087, 3107, 3118, 3163, 3198, 3222, 3228, 3529
Zero-point energy: 1117.6 kJ/mol
Entropy at 298.15 K (vibrations below 60 cm^-1 counted as 60): 626.0 J/(mol K)
Rotational constants (GHz): 0.400, 0.189, 0.165

COc1cccc(F)c1CC(=O)[C@H]1CCC[C@@H]2CCCCN[C@H]21, C19H26FNO2

Vibrational wavenumbers, cm⁻¹: 27, 36, 52, 69, 83, 86, 106, 125, 146, 172, 176, 212, 224, 238, 257, 271, 292, 305, 330, 335, 347, 362, 377, 384, 439, 443, 478, 501, 516, 525, 531, 552, 560, 583, 615, 629, 678, 720, 726, 773, 781, 800, 807, 813, 853, 860, 871, 876, 882, 895, 909, 940, 954, 974, 983, 991, 1012, 1023, 1051, 1065, 1084, 1089, 1100, 1119, 1123, 1137, 1143, 1163, 1174, 1182, 1183, 1196, 1212, 1216, 1226, 1230, 1247, 1255, 1273, 1281, 1298, 1308, 1311, 1316, 1324, 1347, 1352, 1358, 1362, 1371, 1376, 1382, 1386, 1394, 1399, 1403, 1405, 1428, 1454, 1474, 1480, 1488, 1494, 1495, 1498, 1502, 1503, 1510, 1512, 1514, 1522, 1530, 1644, 1670, 1746, 2926, 2930, 3003, 3020, 3021, 3024, 3024, 3026, 3038, 3044, 3046, 3065, 3066, 3066, 3068, 3069, 3072, 3076, 3089, 3097, 3125, 3159, 3196, 3221, 3225, 3524
Zero-point energy: 1118.6 kJ/mol
Entropy at 298.15 K (vibrations below 60 cm^-1 counted as 60): 619.4 J/(mol K)
Rotational constants (GHz): 0.454, 0.178, 0.152

COc1cccc(F)c1Nc1ccc2nnoc2c1, C13H10FN3O2

Vibrational wavenumbers, cm⁻¹: 29, 40, 63, 90, 131, 146, 210, 224, 234, 256, 284, 306, 322, 343, 379, 409, 441, 471, 501, 522, 536, 565, 573, 602, 618, 639, 650, 663, 720, 744, 764, 780, 796, 818, 848, 854, 875, 876, 961, 969, 970, 984, 988, 1094, 1132, 1145, 1184, 1187, 1201, 1215, 1253, 1270, 1280, 1292, 1307, 1309, 1357, 1392, 1445, 1475, 1488, 1506, 1509, 1517, 1531, 1540, 1555, 1645, 1650, 1660, 1670, 3031, 3104, 3164, 3186, 3203, 3221, 3223, 3230, 3234, 3602
Zero-point energy: 563.4 kJ/mol
Entropy at 298.15 K (vibrations below 60 cm^-1 counted as 60): 515.8 J/(mol K)
Rotational constants (GHz): 0.752, 0.219, 0.192

COc1cccc(N([C@H](C)n2ncnn2)S(=O)(=O)[C@H]2CN2)c1C, C13H18N6O3S

Vibrational wavenumbers, cm⁻¹: 13, 29, 47, 57, 59, 73, 80, 103, 126, 146, 162, 162, 178, 188, 229, 241, 250, 270, 284, 293, 307, 315, 327, 335, 354, 420, 438, 473, 507, 516, 543, 563, 585, 605, 643, 691, 694, 712, 722, 735, 743, 798, 813, 846, 860, 883, 897, 906, 961, 962, 986, 999, 1012, 1024, 1044, 1047, 1060, 1084, 1105, 1118, 1121, 1131, 1160, 1165, 1176, 1183, 1186, 1194, 1203, 1211, 1225, 1229, 1259, 1266, 1296, 1302, 1310, 1319, 1345, 1352, 1359, 1369, 1404, 1417, 1420, 1429, 1474, 1482, 1486, 1488, 1498, 1504, 1505, 1508, 1511, 1514, 1521, 1635, 1646, 3024, 3051, 3060, 3094, 3114, 3128, 3143, 3153, 3153, 3156, 3160, 3198, 3198, 3223, 3227, 3243, 3295, 3495
Zero-point energy: 852.6 kJ/mol
Entropy at 298.15 K (vibrations below 60 cm^-1 counted as 60): 645.4 J/(mol K)
Rotational constants (GHz): 0.384, 0.192, 0.168

COc1cccc(N([C@H](C)n2ncnn2)S(=O)(=O)[C@@H]2CN2)c1C, C13H18N6O3S

Vibrational wavenumbers, cm⁻¹: 27, 36, 50, 60, 65, 82, 97, 103, 129, 146, 155, 177, 185, 227, 235, 239, 243, 264, 269, 294, 305, 316, 321, 350, 360, 413, 449, 500, 507, 516, 548, 554, 575, 597, 640, 671, 694, 718, 729, 736, 757, 795, 812, 841, 860, 888, 898, 901, 951, 959, 983, 1010, 1019, 1024, 1042, 1053, 1064, 1069, 1107, 1117, 1122, 1131, 1148, 1165, 1172, 1183, 1185, 1195, 1208, 1211, 1213, 1227, 1255, 1267, 1284, 1302, 1308, 1318, 1347, 1352, 1369, 1381, 1402, 1417, 1423, 1428, 1473, 1480, 1483, 1493, 1498, 1501, 1507, 1508, 1511, 1514, 1522, 1637, 1644, 3025, 3051, 3066, 3095, 3113, 3142, 3143, 3154, 3160, 3162, 3172, 3186, 3189, 3204, 3225, 3242, 3295, 3488
Zero-point energy: 853.1 kJ/mol
Entropy at 298.15 K (vibrations below 60 cm^-1 counted as 60): 640.1 J/(mol K)
Rotational constants (GHz): 0.350, 0.213, 0.175

COc1cccc(N(C)C)c1N(C)CN, C11H19N3O

Vibrational wavenumbers, cm⁻¹: 56, 65, 82, 100, 110, 146, 169, 182, 190, 210, 233, 264, 285, 291, 305, 321, 330, 361, 367, 416, 431, 489, 506, 540, 593, 603, 646, 674, 753, 776, 810, 869, 878, 896, 939, 975, 1004, 1009, 1071, 1092, 1119, 1123, 1129, 1144, 1165, 1179, 1182, 1193, 1203, 1209, 1222, 1258, 1266, 1288, 1310, 1320, 1362, 1397, 1413, 1433, 1455, 1464, 1477, 1491, 1494, 1497, 1506, 1506, 1513, 1516, 1518, 1522, 1530, 1534, 1626, 1635, 1678, 2957, 2967, 3001, 3009, 3023, 3063, 3071, 3080, 3085, 3092, 3106, 3130, 3153, 3184, 3188, 3224, 3228, 3493, 3574
Zero-point energy: 780.8 kJ/mol
Entropy at 298.15 K (vibrations below 60 cm^-1 counted as 60): 524.7 J/(mol K)
Rotational constants (GHz): 0.806, 0.540, 0.404